**Proton affinities (computed, isolated molecules, 298.15 K, ±0.02 eV)**

NCCC=CC(=O)CC(=O)O

ion formed	atom	proton affinity (eV)
[NH3+]CCC=CC(=O)CC(=O)O	N	9.977

NCCC=CC(=O)CC(F)(F)F

ion formed	atom	proton affinity (eV)
[NH3+]CCC=CC(=O)CC(F)(F)F	N	9.834
NCCC=CC(=[OH+])CC(F)(F)F	O	8.800

NCCC=CC(=O)CCN

ion formed	atom	proton affinity (eV)
NCCC(=O)C=CCC[NH3+]	N	10.127
NCCC=CC(=O)CC[NH3+]	N	10.024